Electron affinities of radicals, calculated (isolated molecules, 298.15 K, ±0.6 kcal/mol):

radical: anion, electron affinity (kcal/mol)
- O=C(O)[CH]C=C(O)CC1CCC1: O=C(O)[CH-]C=C(O)CC1CCC1, 39.9
- O=C(O)[CH]CC(O)=CCc1ccccc1: O=C(O)[CH-]CC(O)=CCc1ccccc1, 56.2
- [O]C(=CCC(=O)O)CC1CCC1: O=C(O)CC=C([O-])CC1CCC1, 67.6
- [O]C(=O)CCC(O)=CCc1ccccc1: O=C([O-])CCC(O)=CCc1ccccc1, 97.8